**Computed tautomers (gas phase, 298.15 K, from a machine-learned potential, ±0.4 kcal/mol)**

tautomer A: tautomer B; ΔH (A to B) (kcal/mol); ΔG (A to B) (kcal/mol)
NC(CCO)CC(=O)O: NC(C=C(O)O)CCO; 22.4; 21.9
C=CC=C(C)NC(C)=O: C=CC=C(C)NC(=C)O; 23.4; 24.5
C=CC=C(C)NC(C)=O: C=CCC(C)=NC(=C)O; 23.5; 24.2
C=CC=C(C)NC(C)=O: C=C(O)N=C(C)C=CC; 18.1; 19.0
C=CC=C(C)NC(C)=O: C=CC=C(C)N=C(C)O; 8.1; 9.1
C=CCCOC(C)=O: C=CCCOC(=C)O; 25.8; 26.0
O=C(O)CCC(O)O: OC(O)=CCC(O)O; 20.5; 21.1